# Bond lengths and angles (computed, gas phase, atoms numbered as in the SMILES, hydrogens last)

## C=C[C@H](C#N)OC/C=C/OC

bond	length (Å)
C1=C2	1.329
C2-C3	1.499
C3-C4	1.480
C4#N5	1.156
C3-O6	1.409
O6-C7	1.435
C7-C8	1.492
C8=C9	1.338
C9-O10	1.346
O10-C11	1.417

angle	value (degrees)
C1-C2-C3	125.1
C2-C3-C4	112.3
C2-C3-O6	107.8
C4-C3-O6	110.9
C3-C4-N5	178.1
C3-O6-C7	113.7
O6-C7-C8	113.2
C7-C8-C9	120.4
C8-C9-O10	128.0
C9-O10-C11	115.8

## C=C[C@H](C#N)OC/C=C/[SiH3]

bond	length (Å)
C1=C2	1.329
C2-C3	1.500
C3-C4	1.479
C4#N5	1.156
C3-O6	1.411
O6-C7	1.428
C7-C8	1.498
C8=C9	1.339
C9-Si10	1.857

angle	value (degrees)
C1-C2-C3	125.0
C2-C3-C4	112.3
C2-C3-O6	107.6
C4-C3-O6	110.9
C3-C4-N5	178.5
C3-O6-C7	113.6
O6-C7-C8	112.2
C7-C8-C9	124.0
C8-C9-Si10	122.9